Reaction thermochemistry, computed (gas phase, 298.15 K, ±0.6 kcal/mol):

reaction,reaction enthalpy (kcal/mol)
CCNCOC(C)=O + ClCl (chlorine) → CC(=O)OCNC(C)Cl + Cl (hydrogen chloride),-35.0
CCNCOC(C)=O + ClCl (chlorine) → CC(=O)OCNCCCl + Cl (hydrogen chloride),-27.4